## Bonds broken and formed, computed (gas phase, 298.15 K, bond dissociation enthalpies in kJ/mol, from a machine-learned potential, ±2 kJ/mol)

CC(C)C(CO)N=O + ClCl → CC(C)C(Cl)(CO)N=O + Cl; broken C-H in CC(C)C(CO)N=O 284.3, Cl-Cl in ClCl 242.0; formed C-Cl in CC(C)C(Cl)(CO)N=O 226.0, H-Cl in Cl 431.1; ΔH 526.3 - 657.1 = -130.8 kJ/mol